Bond lengths and angles of C#CCCC(=O)C[C@@H](O)C(C)=O (calculated, isolated molecules, atoms numbered as in the SMILES, hydrogens last):

bond	length (Å)
C1#C2	1.205
C2-C3	1.461
C3-C4	1.523
C4-C5	1.503
C5=O6	1.213
C5-C7	1.517
C7-C8	1.527
C8-O9	1.402
C8-C10	1.526
C10-C11	1.498
C10=O12	1.212
C1-H13	1.061
C3-H14	1.089
C3-H15	1.090
C4-H16	1.093
C4-H17	1.093
C7-H18	1.090
C7-H19	1.089
C8-H20	1.098
O9-H21	0.969
C11-H22	1.090
C11-H23	1.089
C11-H24	1.086

angle	value (degrees)
C1-C2-C3	178.5
C2-C3-C4	111.6
C3-C4-C5	112.8
C4-C5-O6	122.7
C4-C5-C7	117.3
O6-C5-C7	120.0
C5-C7-C8	109.6
C7-C8-O9	109.1
C7-C8-C10	113.8
O9-C8-C10	109.7
C8-C10-C11	118.7
C8-C10-O12	118.3
C11-C10-O12	123.0